## Computed tautomeric equilibria (isolated molecules, 298.15 K, ±1.7 kJ/mol)

tautomer A	tautomer B	ΔH (A to B) (kJ/mol)	ΔG (A to B) (kJ/mol)
NCOC(=O)NCC=O	NCOC(=O)NC=CO	22	22
NCOC(=O)NCC=O	NCOC(O)=NCC=O	85	87
NCOC(=O)NCC=O	NCOC(O)=NC=CO	100	97
NCOC(=O)NCCO	NCOC(O)=NCCO	76	78
NCOC(=O)NCCc1ccccc1	NCOC(O)=NCCc1ccccc1	79	83